## Computed heats of reaction (isolated molecules, 298.15 K, ±1.7 to 3 kJ/mol)

| reaction | type | ΔH (kJ/mol) | Gibbs energy of reaction (kJ/mol) |
| --- | --- | --- | --- |
| CC(O)=CC#N + O (water) ⇌ CC(O)=CC(N)=O | addition of water to the C≡N bond | -102 | -56 |
| CC(O)=CC#N + [H][H] (hydrogen) ⇌ CC(O)CC#N | hydrogenation of the C=C bond | -83 | -47 |
| CC(O)=CC#N + Cl (hydrogen chloride) ⇌ CC(O)(Cl)CC#N | addition of hydrogen chloride to the C=C bond | -36 | 10 |
| CC(O)=CC#N + O (water) ⇌ CC(O)(O)CC#N | addition of water to the C=C bond | -43 | 5 |
| CC(O)=CC#N + BrBr (bromine) ⇌ CC(O)(Br)C(Br)C#N | addition of bromine to the C=C bond | -60 | -11 |
| CC(O)=CC#N + Br (hydrogen bromide) ⇌ CC(O)C(Br)C#N | addition of hydrogen bromide to the C=C bond | -7 | 38 |
| CC(O)=CC#N + C=CC=C (1,3-butadiene) ⇌ CC1(O)CC=CCC1C#N | Diels-Alder reaction with 1,3-butadiene | -139 | -75 |
| CC(O)=CC#N + ClCl (chlorine) ⇌ N#CC=C(O)CCl + Cl (hydrogen chloride) | chlorination of a saturated carbon | -100 | -98 |
| CC(O)=CC(N)=O + Br (hydrogen bromide) ⇌ CC(O)(Br)CC(N)=O | addition of hydrogen bromide to the C=C bond | -33 | 16 |
| CC(O)=CC(N)=O + O (water) ⇌ CC(O)(O)CC(N)=O | addition of water to the C=C bond | -28 | 23 |
| CC(O)=CC(N)=O + ClCl (chlorine) ⇌ NC(=O)C=C(O)CCl + Cl (hydrogen chloride) | chlorination of a saturated carbon | -106 | -102 |
| CC(O)=CC(N)=O + Cl (hydrogen chloride) ⇌ CC(O)(Cl)CC(N)=O | addition of hydrogen chloride to the C=C bond | -27 | 22 |
| CC(O)=CC(N)=O + C=CC=C (1,3-butadiene) ⇌ CC1(O)CC=CCC1C(N)=O | Diels-Alder reaction with 1,3-butadiene | -114 | -49 |
| CC(O)=CC(N)=O + O (water) ⇌ CC(O)C(O)C(N)=O | addition of water to the C=C bond | 13 | 64 |
| CC(O)=CC(N)=O + [H][H] (hydrogen) ⇌ CC(O)CC(N)=O | hydrogenation of the C=C bond | -61 | -24 |
| CC(O)=CC(N)=O + BrBr (bromine) ⇌ CC(O)(Br)C(Br)C(N)=O | addition of bromine to the C=C bond | -66 | -15 |
| CC(O)=CC1CCC1 + Br (hydrogen bromide) ⇌ CC(O)C(Br)C1CCC1 | addition of hydrogen bromide to the C=C bond | -61 | -14 |
| CC(O)=CC1CCC1 + ClCl (chlorine) ⇌ CC(O)=CC1CC(Cl)C1 + Cl (hydrogen chloride) | chlorination of a saturated carbon | -136 | -134 |
| CC(O)=CC1CCC1 + C (methane) ⇌ C=C(C)O + CC1CCC1 (methylcyclobutane) | exchange of groups with methane | 14 | 7 |
| CC(O)=CC1CCC1 + O (water) ⇌ CC(O)C(O)C1CCC1 | addition of water to the C=C bond | -31 | 18 |
| CC(O)=CC1CCC1 + Cl (hydrogen chloride) ⇌ CC(O)C(Cl)C1CCC1 | addition of hydrogen chloride to the C=C bond | -54 | -8 |
| CC(O)=CC1CCC1 + O (water) ⇌ CC(O)(O)CC1CCC1 | addition of water to the C=C bond | -66 | -16 |
| CC(O)=CC1CCC1 + [H][H] (hydrogen) ⇌ CC(O)CC1CCC1 | hydrogenation of the C=C bond | -99 | -62 |
| CC(O)=CC1CCC1 + BrBr (bromine) ⇌ CC(O)(Br)C(Br)C1CCC1 | addition of bromine to the C=C bond | -123 | -70 |
| CC(O)=CCCl + Cl (hydrogen chloride) ⇌ CC(O)C(Cl)CCl | addition of hydrogen chloride to the C=C bond | -44 | 3 |
| CC(O)=CCCl + ClCl (chlorine) ⇌ OC(=CCCl)CCl + Cl (hydrogen chloride) | chlorination of a saturated carbon | -108 | -106 |
| CC(O)=CCCl + O (water) ⇌ CC(O)(O)CCCl | addition of water to the C=C bond | -65 | -15 |
| CC(O)=CCCl + C (methane) ⇌ CC=C(C)O + CCl (chloromethane) | exchange of groups with methane | 21 | 13 |
| CC(O)=CCCl + O (water) ⇌ CC(O)C(O)CCl | addition of water to the C=C bond | -30 | 19 |
| CC(O)=CCCl + Cl (hydrogen chloride) ⇌ CC(O)(Cl)CCCl | addition of hydrogen chloride to the C=C bond | -62 | -14 |
| CC(O)=CCCl + ClCl (chlorine) ⇌ CC(O)=CC(Cl)Cl + Cl (hydrogen chloride) | chlorination of a saturated carbon | -107 | -106 |
| CC(O)=CCCl + O (water) ⇌ CC(O)=CCO + Cl (hydrogen chloride) | exchange of chlorine for hydroxyl | 18 | 22 |
| CC(O)=CCO ⇌ CC(O)=CC=O + [H][H] (hydrogen) | loss of hydrogen from the alcohol | 26 | -9 |
| CC(O)=CCO + Br (hydrogen bromide) ⇌ CC(O)C(Br)CO | addition of hydrogen bromide to the C=C bond | -47 | -1 |
| CC(O)=CCO + Cl (hydrogen chloride) ⇌ CC(O)C(Cl)CO | addition of hydrogen chloride to the C=C bond | -38 | 9 |
| CC(O)=CCO + O (water) ⇌ CC(O)(O)CCO | addition of water to the C=C bond | -65 | -16 |
| CC(O)=CCO + O (water) ⇌ CC(O)C(O)CO | addition of water to the C=C bond | -27 | 22 |
| CC(O)=CCO + [H][H] (hydrogen) ⇌ CC(O)CCO | hydrogenation of the C=C bond | -97 | -60 |
| CC(O)=CCO + C (methane) ⇌ CC=C(C)O + CO (methanol) | exchange of groups with methane | 34 | 21 |
| CC(O)=CCO + Cl (hydrogen chloride) ⇌ CC(O)(Cl)CCO | addition of hydrogen chloride to the C=C bond | -66 | -19 |
| CC(O)=CF + [H][H] (hydrogen) ⇌ CC(O)CF | hydrogenation of the C=C bond | -110 | -74 |
| CC(O)=CF + BrBr (bromine) ⇌ CC(O)(Br)C(F)Br | addition of bromine to the C=C bond | -111 | -62 |
| CC(O)=CF + C (methane) ⇌ CC (ethane) + OC=CF | exchange of groups with methane | 35 | 32 |
| CC(O)=CF + Cl (hydrogen chloride) ⇌ CC(O)C(F)Cl | addition of hydrogen chloride to the C=C bond | -54 | -9 |
| CC(O)=CF + ClCl (chlorine) ⇌ OC(=CF)CCl + Cl (hydrogen chloride) | chlorination of a saturated carbon | -104 | -103 |
| CC(O)=CF + C=CC=C (1,3-butadiene) ⇌ CC1(O)CC=CCC1F | Diels-Alder reaction with 1,3-butadiene | -177 | -113 |
| CC(O)=CF + O (water) ⇌ CC(O)C(O)F | addition of water to the C=C bond | -73 | -25 |
| CC(O)=CF + Cl (hydrogen chloride) ⇌ CC(O)(Cl)CF | addition of hydrogen chloride to the C=C bond | -65 | -19 |
| CC(O)=CN + Br (hydrogen bromide) ⇌ CC(O)C(N)Br | addition of hydrogen bromide to the C=C bond | -63 | -18 |
| CC(O)=CN + BrBr (bromine) ⇌ CC(O)(Br)C(N)Br | addition of bromine to the C=C bond | -124 | -74 |
| CC(O)=CN + C=CC=C (1,3-butadiene) ⇌ CC1(O)CC=CCC1N | Diels-Alder reaction with 1,3-butadiene | -152 | -87 |
| CC(O)=CN + Cl (hydrogen chloride) ⇌ CC(O)C(N)Cl | addition of hydrogen chloride to the C=C bond | -55 | -9 |
| CC(O)=CN + ClCl (chlorine) ⇌ NC=C(O)CCl + Cl (hydrogen chloride) | chlorination of a saturated carbon | -113 | -111 |
| CC(O)=CN + Cl (hydrogen chloride) ⇌ CC(O)(Cl)CN | addition of hydrogen chloride to the C=C bond | -63 | -16 |
| CC(O)=CN + C (methane) ⇌ CC (ethane) + NC=CO | exchange of groups with methane | 36 | 32 |
| CC(O)=CN + [H][H] (hydrogen) ⇌ CC(O)CN | hydrogenation of the C=C bond | -92 | -55 |
| CC(O)=CN(C)C + [H][H] (hydrogen) ⇌ CC(O)CN(C)C | hydrogenation of the C=C bond | -93 | -55 |
| CC(O)=CN(C)C + ClCl (chlorine) ⇌ CN(C)C=C(O)CCl + Cl (hydrogen chloride) | chlorination of a saturated carbon | -107 | -105 |
| CC(O)=CN(C)C + O (water) ⇌ CC(O)C(O)N(C)C | addition of water to the C=C bond | -29 | 19 |
| CC(O)=CN(C)C + O (water) ⇌ CN(C)CC(C)(O)O | addition of water to the C=C bond | -56 | -6 |
| CC(O)=CN(C)C + C=CC=C (1,3-butadiene) ⇌ CN(C)C1CC=CCC1(C)O | Diels-Alder reaction with 1,3-butadiene | -136 | -68 |
| CC(O)=CN(C)C + Cl (hydrogen chloride) ⇌ CC(O)C(Cl)N(C)C | addition of hydrogen chloride to the C=C bond | -54 | -8 |
| CC(O)=CN(C)C + Cl (hydrogen chloride) ⇌ CN(C)CC(C)(O)Cl | addition of hydrogen chloride to the C=C bond | -54 | -6 |
| CC(O)=CN(C)C + BrBr (bromine) ⇌ CN(C)C(Br)C(C)(O)Br | addition of bromine to the C=C bond | -122 | -71 |
| CC(O)=COC(F)(F)F + C=CC=C (1,3-butadiene) ⇌ CC1(O)CC=CCC1OC(F)(F)F | Diels-Alder reaction with 1,3-butadiene | -170 | -105 |
| CC(O)=COC(F)(F)F + Br (hydrogen bromide) ⇌ CC(O)(Br)COC(F)(F)F | addition of hydrogen bromide to the C=C bond | -64 | -17 |
| CC(O)=COC(F)(F)F + [H][H] (hydrogen) ⇌ CC(O)COC(F)(F)F | hydrogenation of the C=C bond | -107 | -71 |
| CC(O)=COC(F)(F)F + BrBr (bromine) ⇌ CC(O)(Br)C(Br)OC(F)(F)F | addition of bromine to the C=C bond | -98 | -47 |
| CC(O)=COC(F)(F)F + Cl (hydrogen chloride) ⇌ CC(O)(Cl)COC(F)(F)F | addition of hydrogen chloride to the C=C bond | -59 | -12 |
| CC(O)=COC(F)(F)F + ClCl (chlorine) ⇌ OC(=COC(F)(F)F)CCl + Cl (hydrogen chloride) | chlorination of a saturated carbon | -101 | -99 |
| CC(O)=COC(F)(F)F + O (water) ⇌ CC(O)C(O)OC(F)(F)F | addition of water to the C=C bond | -56 | -7 |
| CC(O)=COC(F)(F)F + Br (hydrogen bromide) ⇌ CC(O)C(Br)OC(F)(F)F | addition of hydrogen bromide to the C=C bond | -46 | 0 |
| CC(O)=C[SiH3] + [H][H] (hydrogen) ⇌ CC(O)C[SiH3] | hydrogenation of the C=C bond | -88 | -52 |
| CC(O)=C[SiH3] + O (water) ⇌ CC(O)C(O)[SiH3] | addition of water to the C=C bond | 9 | 55 |
| CC(O)=C[SiH3] + Br (hydrogen bromide) ⇌ CC(O)C([SiH3])Br | addition of hydrogen bromide to the C=C bond | -36 | 10 |
| CC(O)=C[SiH3] + C (methane) ⇌ CC (ethane) + OC=C[SiH3] | exchange of groups with methane | 33 | 30 |
| CC(O)=C[SiH3] + Br (hydrogen bromide) ⇌ CC(O)(Br)C[SiH3] | addition of hydrogen bromide to the C=C bond | -54 | -9 |
| CC(O)=C[SiH3] + Cl (hydrogen chloride) ⇌ CC(O)(Cl)C[SiH3] | addition of hydrogen chloride to the C=C bond | -50 | -4 |
| CC(O)=C[SiH3] + O (water) ⇌ CC(O)(O)C[SiH3] | addition of water to the C=C bond | -55 | -5 |
| CC(O)=C[SiH3] + C=CC=C (1,3-butadiene) ⇌ CC1(O)CC=CCC1[SiH3] | Diels-Alder reaction with 1,3-butadiene | -134 | -71 |
| CC(O)=C[Si](C)(C)C + Cl (hydrogen chloride) ⇌ CC(O)(Cl)C[Si](C)(C)C | addition of hydrogen chloride to the C=C bond | -55 | -6 |
| CC(O)=C[Si](C)(C)C + BrBr (bromine) ⇌ CC(O)(Br)C(Br)[Si](C)(C)C | addition of bromine to the C=C bond | -104 | -52 |
| CC(O)=C[Si](C)(C)C + Cl (hydrogen chloride) ⇌ CC(O)C(Cl)[Si](C)(C)C | addition of hydrogen chloride to the C=C bond | -35 | 12 |
| CC(O)=C[Si](C)(C)C + ClCl (chlorine) ⇌ C[Si](C)(C)C=C(O)CCl + Cl (hydrogen chloride) | chlorination of a saturated carbon | -114 | -112 |
| CC(O)=C[Si](C)(C)C + O (water) ⇌ CC(O)C(O)[Si](C)(C)C | addition of water to the C=C bond | 3 | 51 |
| CC(O)=C[Si](C)(C)C + O (water) ⇌ CC(O)(O)C[Si](C)(C)C | addition of water to the C=C bond | -59 | -8 |
| CC(O)=C[Si](C)(C)C + [H][H] (hydrogen) ⇌ CC(O)C[Si](C)(C)C | hydrogenation of the C=C bond | -93 | -56 |
| CC(O)=C[Si](C)(C)C + Br (hydrogen bromide) ⇌ CC(O)C(Br)[Si](C)(C)C | addition of hydrogen bromide to the C=C bond | -47 | 0 |
| CC(O)=Cc1ccc(C)cc1 + C=CC=C (1,3-butadiene) ⇌ Cc1ccc(C2CC=CCC2(C)O)cc1 | Diels-Alder reaction with 1,3-butadiene | -145 | -81 |
| CC(O)=Cc1ccc(C)cc1 + Cl (hydrogen chloride) ⇌ Cc1ccc(CC(C)(O)Cl)cc1 | addition of hydrogen chloride to the C=C bond | -58 | -10 |
| CC(O)=Cc1ccc(C)cc1 + O (water) ⇌ Cc1ccc(C(O)C(C)O)cc1 | addition of water to the C=C bond | -19 | 28 |
| CC(O)=Cc1ccc(C)cc1 + C (methane) ⇌ C=C(C)O + Cc1ccc(C)cc1 | exchange of groups with methane | 27 | 17 |
| CC(O)=Cc1ccc(C)cc1 + Br (hydrogen bromide) ⇌ Cc1ccc(CC(C)(O)Br)cc1 | addition of hydrogen bromide to the C=C bond | -63 | -15 |
| CC(O)=Cc1ccc(C)cc1 + Cl (hydrogen chloride) ⇌ Cc1ccc(C(Cl)C(C)O)cc1 | addition of hydrogen chloride to the C=C bond | -36 | 9 |
| CC(O)=Cc1ccc(C)cc1 + [H][H] (hydrogen) ⇌ Cc1ccc(CC(C)O)cc1 | hydrogenation of the C=C bond | -90 | -53 |
| CC(O)=Cc1ccc(C)cc1 + BrBr (bromine) ⇌ Cc1ccc(C(Br)C(C)(O)Br)cc1 | addition of bromine to the C=C bond | -102 | -51 |